## Tautomers (calculated, gas phase, 298.15 K, ±1.2 kJ/mol)

tautomer A: tautomer B | ΔH (A to B) (kJ/mol) | ΔG (A to B) (kJ/mol) | B at equilibrium (%)
ON=CC1CO1: O=NCC1CO1 | 68 | 66 | <1
ON=CCCl: O=NCCCl | 63 | 62 | <1
ON=COC(F)(F)F: O=NCOC(F)(F)F | 68 | 68 | <1
ON=C[SiH3]: O=NC[SiH3] | 54 | 52 | <1
ON=Cc1ccccc1: O=NCc1ccccc1 | 76 | 74 | <1
ON=Cc1ccco1: O=NCc1ccco1 | 77 | 73 | <1
ON=Cc1ccncc1: O=NCc1ccncc1 | 77 | 74 | <1
ON=Cc1ccncc1: ON=C=C1C=CNC=C1 | 156 | 151 | <1
ON=Cc1ccncc1: O=NC=C1C=CNC=C1 | 99 | 100 | <1
CC(=O)NC=O: CC(=O)N=CO | 42 | 46 | <1
CC(=O)NC=O: C=C(O)N=CO | 123 | 127 | <1
CC(=O)NC=O: CC(O)=NC=O | 41 | 45 | <1
CC(=O)NC=O: C=C(O)NC=O | 76 | 82 | <1